Computed positions (Å) and forces (eV/Å, ±0.009), distorted molecules. Atoms in the order of the SMILES, hydrogens last

O=C[C@H]1COO1

Energy above the relaxed shape: 0.348 eV

10
positions, forces
O -0.371 1.310 1.702 0.243 0.281 0.222
C -0.930 0.542 0.963 4.846 2.255 -1.677
C -0.374 0.176 -0.396 0.103 0.120 -0.023
C 1.079 -0.226 -0.393 0.004 -0.001 -0.023
O 0.650 -1.612 -0.379 0.001 -0.007 0.001
O -0.730 -1.175 -0.758 -0.024 -0.025 0.010
H -1.770 0.113 1.195 -5.196 -2.615 1.497
H -0.710 0.895 -1.144 0.013 -0.015 -0.013
H 1.656 0.033 0.490 0.004 0.009 0.004
H 1.615 0.004 -1.311 0.006 -0.003 0.002

Bond to hydrogen, length, relaxed length, force on H away from its neighbour:
C2–H7 0.971 1.103 6.006
C3–H8 1.091 1.091 -0.005
C4–H9 1.086 1.086 0.008
C4–H10 1.088 1.088 0.001

O=C1OC[C@H](CCO)[C@H]1S

Energy above the relaxed shape: 1.017 eV

20
positions, forces
O -0.297 -0.166 -3.628 -0.034 0.276 -0.754
C 0.041 -0.079 -2.482 -2.876 -1.752 -1.237
O 1.172 0.361 -2.086 2.392 0.161 1.453
C 1.290 0.138 -0.628 -1.080 0.013 -0.974
C -0.189 0.189 -0.188 1.626 -2.390 1.923
C -0.403 -0.453 1.206 -1.011 4.524 -0.143
C 0.137 0.364 2.361 2.335 -1.468 -1.058
O 1.641 0.385 2.082 -2.879 -0.679 -0.164
C -0.836 -0.562 -1.326 -0.127 1.788 0.546
S -2.585 -0.139 -1.481 0.228 -0.263 -0.924
H 1.826 0.979 -0.329 0.992 0.998 0.878
H 1.829 -0.793 -0.397 -0.354 0.293 -0.307
H -0.477 1.190 -0.088 -0.627 1.538 -0.443
H 0.002 -1.353 1.279 1.685 -4.136 0.059
H -1.432 -0.496 1.417 -1.671 -0.449 -0.125
H -0.179 1.375 2.340 -0.521 0.931 0.074
H -0.081 -0.111 3.351 0.321 0.351 -0.829
H 1.877 0.813 2.866 1.595 1.020 1.635
H -0.731 -1.610 -1.168 0.235 -0.914 -0.084
H -2.561 -0.394 -2.819 -0.228 0.155 0.475

Bond to hydrogen, length, relaxed length, force on H away from its neighbour:
C4–H11 1.041 1.083 1.569
C4–H12 1.100 1.089 -0.486
C5–H13 1.046 1.094 1.602
C6–H14 0.990 1.093 4.455
C6–H15 1.051 1.092 1.629
C7–H16 1.059 1.094 1.042
C7–H17 1.119 1.092 -0.945
O8–H18 0.924 0.957 2.267
C9–H19 1.065 1.094 0.910
S10–H20 1.362 1.339 -0.500

CC(=O)C[C@H](C#N)COc1ccccc1

Energy above the relaxed shape: 0.721 eV

28
positions, forces
C 1.711 0.305 3.501 0.357 -0.889 -0.784
C 1.246 -0.857 2.561 -0.198 1.117 2.552
O 0.335 -1.583 2.925 0.762 0.277 -0.866
C 2.010 -0.947 1.288 -1.994 -1.278 -0.365
C 1.267 -1.890 0.322 1.149 0.235 -0.460
C 2.150 -2.192 -0.812 3.069 -0.725 -3.478
N 2.924 -2.406 -1.707 -2.945 0.760 3.347
C -0.036 -1.346 -0.176 -1.599 -0.192 -0.081
O 0.218 -0.111 -0.788 0.627 0.457 -0.213
C -0.816 0.613 -1.281 -2.835 -1.420 -0.268
C -0.544 1.830 -1.885 1.543 0.808 -0.012
C -1.520 2.643 -2.412 -2.399 -3.884 1.353
C -2.863 2.137 -2.367 -0.405 3.431 -1.273
C -3.209 0.965 -1.795 2.097 -1.945 0.850
C -2.178 0.125 -1.277 1.423 2.513 -0.427
H 2.813 0.353 3.569 -0.505 -0.080 -0.090
H 1.285 0.177 4.481 -0.138 -0.133 0.271
H 1.371 1.250 3.095 -0.078 0.201 -0.189
H 2.056 0.019 0.868 0.255 1.185 -0.548
H 2.989 -1.288 1.496 1.062 -0.371 0.187
H 1.082 -2.824 0.806 -0.254 -0.591 0.503
H -0.748 -1.212 0.652 0.319 -0.052 -0.039
H -0.522 -2.066 -0.875 0.452 0.441 0.198
H 0.497 2.163 -1.933 -0.297 -0.217 0.128
H -1.323 3.542 -2.839 0.626 2.375 -1.132
H -3.677 2.805 -2.776 1.004 -0.853 0.442
H -4.198 0.592 -1.737 -0.836 -0.009 -0.101
H -2.426 -0.780 -0.816 -0.264 -1.160 0.493

Bond to hydrogen, length, relaxed length, force on H away from its neighbour:
C1–H16 1.105 1.089 -0.513
C1–H17 1.076 1.085 0.317
C1–H18 1.083 1.091 0.271
C4–H19 1.054 1.090 1.315
C4–H20 1.057 1.093 1.140
C5–H21 1.068 1.091 0.789
C8–H22 1.100 1.091 -0.242
C8–H23 1.115 1.092 -0.606
C11–H24 1.094 1.081 -0.354
C12–H25 1.015 1.081 2.702
C13–H26 1.130 1.080 -1.388
C14–H27 1.059 1.081 0.779
C15–H28 1.045 1.080 1.284

CC[C@H](N)Br

Energy above the relaxed shape: 0.246 eV

13
positions, forces
C 0.698 -1.470 0.637 0.107 -3.008 -1.296
C -0.212 -0.347 0.566 -0.948 3.190 1.224
C 0.073 0.702 -0.493 0.781 0.625 -0.228
N -0.746 1.878 -0.383 1.380 -1.428 0.942
Br -0.159 -0.185 -2.300 0.029 -0.014 -0.069
H 0.444 -2.139 1.473 0.084 0.255 -0.261
H 1.716 -1.166 0.759 0.670 0.191 -0.004
H 0.607 -2.092 -0.317 0.349 0.700 1.242
H -1.256 -0.606 0.486 -0.345 -0.402 -0.068
H -0.133 0.249 1.521 -0.148 -0.481 -0.700
H 1.162 0.975 -0.519 -1.145 -0.167 0.035
H -1.710 1.641 -0.380 -0.734 0.038 -0.206
H -0.506 2.558 -1.063 -0.082 0.501 -0.609

Bond to hydrogen, length, relaxed length, force on H away from its neighbour:
C1–H6 1.100 1.088 -0.373
C1–H7 1.069 1.091 0.692
C1–H8 1.142 1.088 -1.446
C2–H9 1.079 1.092 0.435
C2–H10 1.128 1.091 -0.857
C3–H11 1.123 1.085 -1.152
N4–H12 0.993 1.011 0.703
N4–H13 0.991 1.009 0.742